Conformers (computed, gas phase, atoms numbered as in the SMILES, hydrogens last, from a machine-learned potential, ±0.1 kcal/mol)

**C#CSc1cc(S)ccc1C(=O)O[C@H]1[C@@H](CN)CCO[C@H]1C(F)F**

conformer: shape, ΔE (kcal/mol)
1: C2-S3-C4-C5 6°; C5-C6-S7-H27 179°; C9-C10-C11-O12 168°; C10-C11-O13-C14 176°; C11-O13-C14-C15 102°; hydrogen bond N17-H···O12 2.21 Å, 0.00
2: C2-S3-C4-C5 2°; C5-C6-S7-H27 -1°; C9-C10-C11-O12 176°; C10-C11-O13-C14 177°; C11-O13-C14-C15 104°, 2.52
3: C2-S3-C4-C5 -90°; C5-C6-S7-H27 -1°; C9-C10-C11-O12 -23°; C10-C11-O13-C14 178°; C11-O13-C14-C15 134°; O13 on C14 axial; C16 on C15 equatorial; C22 on C21 equatorial, 4.84
4: C2-S3-C4-C5 -79°; C5-C6-S7-H27 2°; C9-C10-C11-O12 -44°; C10-C11-O13-C14 -170°; C11-O13-C14-C15 101°, 7.10
5: C2-S3-C4-C5 129°; C5-C6-S7-H27 -176°; C9-C10-C11-O12 -29°; C10-C11-O13-C14 -166°; C11-O13-C14-C15 142°, 8.00

**C#CSc1cc(S)ccc1C(=O)O[C@H]1[C@@H](CN)CCO[C@@H]1C(F)F**

1: C2-S3-C4-C5 -2°; C5-C6-S7-H27 1°; C9-C10-C11-O12 -179°; C10-C11-O13-C14 -178°; C11-O13-C14-C15 158°; O13 on C14 axial; C16 on C15 equatorial; C22 on C21 axial, 0.00
2: C2-S3-C4-C5 2°; C5-C6-S7-H27 -179°; C9-C10-C11-O12 177°; C10-C11-O13-C14 179°; C11-O13-C14-C15 101°; hydrogen bond N17-H···O12 2.28 Å, 1.84
3: C2-S3-C4-C5 98°; C5-C6-S7-H27 -3°; C9-C10-C11-O12 31°; C10-C11-O13-C14 175°; C11-O13-C14-C15 107°; O13 on C14 axial; C16 on C15 equatorial; C22 on C21 axial; hydrogen bond N17-H···O12 2.18 Å, 4.94
4: C2-S3-C4-C5 -132°; C5-C6-S7-H27 -2°; C9-C10-C11-O12 -131°; C10-C11-O13-C14 -176°; C11-O13-C14-C15 162°; O13 on C14 axial; C16 on C15 equatorial; C22 on C21 axial, 5.01
5: C2-S3-C4-C5 127°; C5-C6-S7-H27 -174°; C9-C10-C11-O12 -37°; C10-C11-O13-C14 -170°; C11-O13-C14-C15 156°, 5.18

**CC(=O)O[C@H]1C[C@H](CO)CC[C@H]1C(C)=O**

1: C1-C2-O4-C5 174°; C2-O4-C5-C6 146°; C6-C7-C8-O9 60°; C7-C8-O9-H25 179°; C11-C12-C13-C14 -153°; O4 on C5 axial; C8 on C7 equatorial; C13 on C12 equatorial, 0.00
2: C1-C2-O4-C5 173°; C2-O4-C5-C6 146°; C6-C7-C8-O9 -60°; C7-C8-O9-H25 -73°; C11-C12-C13-C14 -152°; O4 on C5 axial; C8 on C7 equatorial; C13 on C12 equatorial, 0.14
3: C1-C2-O4-C5 -179°; C2-O4-C5-C6 86°; C6-C7-C8-O9 178°; C7-C8-O9-H25 -67°; C11-C12-C13-C14 177°; O4 on C5 axial; C8 on C7 equatorial; C13 on C12 equatorial, 0.86
4: C1-C2-O4-C5 175°; C2-O4-C5-C6 88°; C6-C7-C8-O9 175°; C7-C8-O9-H25 -179°; C11-C12-C13-C14 -41°; O4 on C5 axial; C8 on C7 equatorial; C13 on C12 equatorial, 1.43
5: C1-C2-O4-C5 175°; C2-O4-C5-C6 86°; C6-C7-C8-O9 64°; C7-C8-O9-H25 -67°; C11-C12-C13-C14 -41°; O4 on C5 axial; C8 on C7 equatorial; C13 on C12 equatorial, 1.85

**CC(=O)O[C@H]1C[C@H](CO)CC[C@@H]1C(C)=O**

1: C1-C2-O4-C5 175°; C2-O4-C5-C6 84°; C6-C7-C8-O9 176°; C7-C8-O9-H25 -67°; C11-C12-C13-C14 98°; O4 on C5 equatorial; C8 on C7 axial; C13 on C12 equatorial, 0.00
2: C1-C2-O4-C5 174°; C2-O4-C5-C6 148°; C6-C7-C8-O9 177°; C7-C8-O9-H25 -65°; C11-C12-C13-C14 -41°; O4 on C5 equatorial; C8 on C7 axial; C13 on C12 equatorial, 0.54
3: C1-C2-O4-C5 173°; C2-O4-C5-C6 148°; C6-C7-C8-O9 62°; C7-C8-O9-H25 -78°; C11-C12-C13-C14 -42°; O4 on C5 equatorial; C8 on C7 axial; C13 on C12 equatorial, 1.11
4: C1-C2-O4-C5 178°; C2-O4-C5-C6 84°; C6-C7-C8-O9 61°; C7-C8-O9-H25 66°; C11-C12-C13-C14 115°; O4 on C5 equatorial; C8 on C7 axial; C13 on C12 equatorial, 1.20
5: C1-C2-O4-C5 179°; C2-O4-C5-C6 -67°; C6-C7-C8-O9 176°; C7-C8-O9-H25 -63°; C11-C12-C13-C14 101°; O4 on C5 equatorial; C8 on C7 axial; C13 on C12 equatorial, 2.65

**C=C[C@H]([SiH3])OC(=O)C[C@@H]1CO1**

1: C1-C2-C3-Si4 112°; C2-C3-O5-C6 -145°; C3-O5-C6-O7 0°; O5-C6-C8-C9 -179°; C6-C8-C9-C10 -95°, 0.00
2: C1-C2-C3-Si4 -116°; C2-C3-O5-C6 -85°; C3-O5-C6-O7 -4°; O5-C6-C8-C9 176°; C6-C8-C9-C10 -95°, 0.15
3: C1-C2-C3-Si4 -105°; C2-C3-O5-C6 -151°; C3-O5-C6-O7 0°; O5-C6-C8-C9 178°; C6-C8-C9-C10 -96°, 0.23
4: C1-C2-C3-Si4 112°; C2-C3-O5-C6 -149°; C3-O5-C6-O7 2°; O5-C6-C8-C9 36°; C6-C8-C9-C10 139°, 0.36
5: C1-C2-C3-Si4 -113°; C2-C3-O5-C6 -85°; C3-O5-C6-O7 -3°; O5-C6-C8-C9 -145°; C6-C8-C9-C10 152°, 0.37

**O=S(=O)(N[C@H]1CCCC[C@H]2CCS[C@@H]21)c1ccoc1**

1: O1-S2-N4-C5 -50°; S2-N4-C5-C6 90°; O1-S2-C15-C16 -168°, 0.00
2: O1-S2-N4-C5 -48°; S2-N4-C5-C6 92°; O1-S2-C15-C16 -169°, 0.34
3: O1-S2-N4-C5 174°; S2-N4-C5-C6 90°; O1-S2-C15-C16 -43°, 0.78
4: O1-S2-N4-C5 -154°; S2-N4-C5-C6 91°; O1-S2-C15-C16 -42°, 0.92
5: O1-S2-N4-C5 -29°; S2-N4-C5-C6 81°; O1-S2-C15-C16 -19°, 1.98